Calculated deprotonation enthalpies of CCC(N)Cc1nnc(OC(C#N)(COC)NC(C)=O)cc1Br (isolated molecules, 298.15 K, ±3 kJ/mol):

ion formed: atom; deprotonation enthalpy (kJ/mol)
CCC(N)Cc1nnc(OC(C#N)(COC)[N-]C(C)=O)cc1Br: N; 1392
[CH2-]C(=O)NC(C#N)(COC)Oc1cc(Br)c(CC(N)CC)nn1: C; 1482
CCC([NH-])Cc1nnc(OC(C#N)(COC)NC(C)=O)cc1Br: N; 1594